Calculated geometry (gas phase, Å, at the energy minimum)

20
C5H7F3N2O3
N -1.206 1.331 2.251
H 0.268 1.057 -1.652
H 0.675 0.441 2.373
N 0.138 0.533 0.377
F 1.888 -2.568 -0.990
F 1.769 -0.700 -2.049
F 0.838 -2.462 -2.868
O -1.231 1.878 3.338
O -2.170 0.966 1.604
O 0.088 -1.518 1.337
H 0.217 2.396 -0.525
H 0.649 2.086 1.664
H -0.712 -2.434 -0.826
C -0.210 -1.490 -1.017
C 1.084 -1.809 -1.728
H -1.271 1.505 -0.868
C -0.193 1.411 -0.738
C 0.188 1.104 1.669
H -0.820 -0.890 -1.687
C 0.011 -0.838 0.336
SMILES: CN(C[N+](=O)[O-])C(=O)CC(F)(F)F

23
C8H11N3O
H 0.970 -2.469 2.979
H 3.624 1.948 -0.426
H 1.006 1.599 -1.318
N -1.141 2.166 -2.454
C 0.607 0.813 -0.698
C 1.363 0.254 0.338
H -1.293 2.855 -1.728
H -0.446 -3.584 3.430
N 2.699 0.630 0.552
C -1.558 0.848 -1.995
C -0.779 -2.248 1.838
O 2.933 1.993 0.239
C -0.043 -2.800 2.806
H -1.486 0.164 -2.843
C -1.133 -0.689 -0.053
H -2.596 0.806 -1.646
H 2.930 0.496 1.528
H -1.794 -2.586 1.666
C -0.673 0.327 -0.893
H -1.693 2.449 -3.251
C -0.302 -1.181 0.947
N 0.936 -0.701 1.148
H -2.132 -1.089 -0.166
SMILES: C=Cc1cc(CN)cc(NO)n1

25
C9H13NO2
H -0.506 2.127 -0.943
O -1.779 -0.152 -2.686
H 3.859 -2.021 2.449
C 0.880 -0.371 1.703
C -0.021 -1.523 1.248
H -1.821 3.129 -2.485
C 0.759 0.654 0.579
N -0.863 1.205 -1.136
O 1.275 1.744 0.546
H 2.935 0.205 2.188
H -0.460 -2.066 2.082
H -1.566 2.231 -3.995
C -0.211 0.121 -0.459
H -1.786 -0.285 0.950
H -1.611 -1.540 -0.285
H 0.559 -2.234 0.656
C -2.039 2.205 -3.016
H -3.112 2.119 -3.168
C -1.067 -0.849 0.351
H 2.220 -2.779 2.073
C 2.818 -1.887 2.196
H 0.373 -0.474 -1.174
C 2.305 -0.667 2.051
C -1.556 0.977 -2.286
H 0.414 0.130 2.562
SMILES: C=C[C@@H]1CC[C@@H](NC(C)=O)C1=O

25
C9H13NO2
O -1.821 1.336 0.575
H 0.471 2.915 0.814
H 1.707 1.986 -2.429
H -1.494 -4.410 0.244
C 0.071 2.632 -1.248
O 0.368 -2.888 1.399
C 0.760 2.503 -2.380
H -1.907 -1.001 0.339
H 2.487 1.560 -0.564
C 1.254 -0.200 -0.086
C 1.735 1.238 0.151
C -0.008 -0.253 0.771
H -2.149 -3.875 1.784
H 0.984 -0.349 -1.134
C 0.459 2.087 0.102
C -0.637 1.107 0.526
C -0.714 -2.566 0.940
H 1.974 -0.960 0.203
H 0.382 2.924 -3.300
H -0.883 3.146 -1.262
C -1.852 -3.543 0.792
H -2.713 -3.120 0.280
N -0.960 -1.296 0.517
H 0.307 -0.283 1.822
H 2.181 1.310 1.143
SMILES: C=C[C@@H]1CC[C@H](NC(C)=O)C1=O

21
C9H9BrO2
C 0.397 0.607 -0.994
C -0.617 -0.333 -2.983
C 0.367 1.091 1.960
O 1.602 0.469 1.703
H 0.467 2.131 1.647
H 1.227 1.114 -0.527
H -2.522 -1.272 -2.705
H -0.572 -0.529 -4.044
H -2.598 -0.796 -0.262
C -1.709 -0.749 -2.224
H 0.900 -1.491 1.711
O -1.842 0.239 1.823
C -1.755 -0.489 -0.863
H 2.633 -1.240 2.003
H 0.117 1.065 3.024
C 1.640 -0.854 2.204
C -0.814 0.470 1.219
H 1.454 -0.866 3.282
C 0.421 0.342 -2.356
C -0.703 0.188 -0.243
Br 1.908 0.905 -3.376
SMILES: COCC(=O)c1cccc(Br)c1

19
C6H10O3
H 1.340 1.109 1.806
O 0.009 0.783 -2.056
C 1.150 2.057 1.307
H -1.308 -2.306 1.367
H -2.099 -3.066 -0.018
H 2.118 2.470 1.020
C -1.188 -2.577 0.320
H -0.369 -3.290 0.260
C 0.346 1.850 0.063
H -1.717 -0.627 -0.495
H -0.577 1.547 -1.951
H 1.773 0.661 -1.003
O -0.554 2.585 -0.285
C 0.354 -0.639 -0.108
H -0.795 -1.600 -1.587
O 1.083 -1.030 0.776
C 0.690 0.667 -0.846
H 0.642 2.758 1.961
C -0.900 -1.353 -0.529
SMILES: CCC(=O)[C@@H](O)C(C)=O